# Geometry and vibrations (calculated, gas phase, Å, at the energy minimum)

## NC(=O)CSC(=O)CO, C4H7NO3S

16
C4H7NO3S
C -1.3036 1.7191 -1.3941
H 0.3284 -1.1011 3.0040
H 1.2261 -2.4802 -0.7755
C 0.5931 -1.9539 1.1836
H -2.3110 1.3382 -1.2128
S -0.4693 -0.8923 -1.1352
N 0.6334 -0.9270 2.0639
O 0.5301 1.2455 0.0464
O 0.3100 -3.0962 1.4831
C 0.9482 -1.5750 -0.2450
C -0.3071 0.8018 -0.7140
H -0.3962 3.0489 -0.3653
H 1.7515 -0.8425 -0.2911
H 0.7720 0.0148 1.7406
O -1.1872 3.0277 -0.9170
H -1.1185 1.6720 -2.4717

Harmonic vibrations (cm^-1): 36, 50, 73, 119, 175, 203, 292, 329, 375, 388, 424, 510, 518, 536, 610, 697, 799, 815, 883, 898, 1004, 1027, 1111, 1146, 1190, 1260, 1263, 1311, 1387, 1448, 1451, 1498, 1631, 1712, 1775, 3023, 3068, 3088, 3166, 3575, 3720, 3757
Zero-point energy: 74.8 kcal/mol
Entropy at 298.15 K (vibrations below 60 cm^-1 counted as 60): 421.4 J/(mol K)
Rotational constants (GHz): 3.005, 0.759, 0.658

## NCCC(=O)SCC=O, C5H9NO2S

18
C5H9NO2S
N -2.6282 -0.3673 -1.2088
H 1.6814 0.2107 3.2955
H -3.3940 -0.1919 -1.8437
H -1.0010 0.2942 -2.4413
H 0.4958 1.1139 2.3013
H -1.6023 -1.3358 -2.7329
H 0.5685 -1.4386 -1.5930
H 2.4182 1.6461 0.6532
C 2.5369 1.3754 1.7153
H -2.5229 0.4619 -0.6393
C -0.3336 -1.1770 -1.0348
C 0.0758 -0.2013 0.0426
O 3.4991 1.7234 2.3518
O -0.2647 0.9571 0.0775
S 1.1416 -0.9214 1.2738
C 1.4226 0.5404 2.2930
C -1.3960 -0.6026 -1.9545
H -0.6973 -2.0872 -0.5558

Harmonic vibrations (cm^-1): 25, 48, 53, 87, 145, 189, 253, 276, 305, 330, 435, 472, 501, 518, 716, 724, 822, 860, 893, 919, 992, 1023, 1063, 1070, 1122, 1193, 1202, 1231, 1250, 1353, 1386, 1412, 1428, 1431, 1448, 1508, 1660, 1743, 1779, 2963, 3014, 3047, 3071, 3093, 3100, 3154, 3514, 3600
Zero-point energy: 89.2 kcal/mol
Entropy at 298.15 K (vibrations below 60 cm^-1 counted as 60): 433.2 J/(mol K)
Rotational constants (GHz): 3.538, 0.611, 0.573

## NCCC(=O)SCOc1ccccc1, C10H13NO2S

27
C10H13NO2S
H -0.8177 4.0167 -1.4959
C -1.0626 -1.2224 1.0085
C -1.3397 -2.5354 0.3165
H -2.4103 -2.7379 0.3852
H 1.4050 -4.3487 0.7901
C -1.5143 1.4978 1.3836
C 1.9519 1.3746 -1.0503
C 2.0412 2.2786 -2.0985
H 1.2716 -2.7585 1.1036
H -1.1010 -2.3995 -0.7407
H 1.0978 3.9461 -3.0734
C -0.1067 2.3748 -0.3326
O -1.1921 2.5296 0.4929
H -0.7129 -3.7579 1.9609
H -0.6701 1.1416 1.9740
H 2.7172 0.6232 -0.9155
H 0.8390 0.7008 0.6514
S -2.2163 0.0496 0.5378
C -0.5222 -3.6824 0.8849
H 2.8744 2.2378 -2.7846
C 1.0429 3.2371 -2.2595
H -0.8713 -4.6061 0.4249
O -0.1616 -1.0503 1.7956
H -2.2813 1.9058 2.0322
N 0.8883 -3.5139 0.5507
C 0.8813 1.4133 -0.1578
C -0.0303 3.2857 -1.3840

Harmonic vibrations (cm^-1): 21, 29, 48, 71, 95, 126, 172, 210, 238, 270, 311, 321, 357, 420, 439, 476, 495, 514, 531, 570, 623, 705, 722, 725, 767, 793, 844, 859, 901, 914, 920, 968, 983, 999, 1015, 1022, 1045, 1059, 1081, 1107, 1127, 1170, 1193, 1199, 1228, 1243, 1282, 1322, 1355, 1358, 1363, 1384, 1432, 1446, 1491, 1505, 1510, 1534, 1641, 1650, 1656, 1740, 3001, 3045, 3072, 3088, 3094, 3160, 3185, 3192, 3205, 3212, 3223, 3511, 3597
Zero-point energy: 137.5 kcal/mol
Entropy at 298.15 K (vibrations below 60 cm^-1 counted as 60): 496.2 J/(mol K)
Rotational constants (GHz): 0.966, 0.370, 0.295

## NCCC(=O)SC[SiH3], C4H11NOSSi

19
C4H11NOSSi
H -1.3044 0.3031 -2.3760
H -2.7861 -0.6373 -2.2138
H -1.2820 -2.0242 -3.2910
H -2.2688 0.4267 -0.0762
O 0.6977 -0.1703 -0.6123
N -1.0897 -1.8311 -2.3181
S -0.1649 -0.1741 1.8713
H 1.4720 2.6867 2.9106
H 3.5073 2.0877 1.7766
H 1.8781 -0.2293 3.0391
H -0.0877 -1.7229 -2.2321
H -2.1102 -1.3198 0.0775
C -1.7400 -0.5882 -1.9136
H 1.4675 2.4013 0.5227
H 2.1180 -0.5355 1.3127
C -1.6864 -0.4371 -0.4042
Si 2.0400 1.9150 1.7882
C -0.2736 -0.2543 0.1026
C 1.6133 0.1034 2.0359

Harmonic vibrations (cm^-1): 20, 56, 65, 133, 147, 191, 195, 275, 304, 318, 436, 478, 514, 527, 575, 724, 736, 782, 811, 862, 897, 922, 942, 961, 966, 1021, 1064, 1124, 1130, 1174, 1195, 1230, 1354, 1383, 1405, 1432, 1450, 1508, 1658, 1736, 2246, 2256, 2280, 3010, 3047, 3065, 3088, 3098, 3130, 3512, 3598
Zero-point energy: 93.0 kcal/mol
Entropy at 298.15 K (vibrations below 60 cm^-1 counted as 60): 434.6 J/(mol K)
Rotational constants (GHz): 3.060, 0.668, 0.615

## NCCC(=O)SCc1cccs1, C8H11NOS2

23
C8H11NOS2
S 0.1146 -0.6132 1.6090
C -3.0251 -1.6483 -0.8272
C 3.3924 1.2993 -1.4962
H -2.1442 -2.2035 1.0617
H 5.1936 1.3542 -0.3082
N -4.0013 -0.7529 -0.2131
O -1.2571 0.4712 -0.3594
C 1.9541 1.1572 0.5070
H -0.0032 1.7122 1.2010
H 3.6555 1.1983 1.8267
H -3.6675 0.1999 -0.2810
H -3.4926 -2.6229 -0.9628
C 3.2871 1.2132 0.8113
C -1.8282 -1.8215 0.0901
C 0.8214 1.0545 1.4683
H 3.7575 1.3589 -2.5075
H -4.8767 -0.7928 -0.7161
C 4.1169 1.2961 -0.3394
H -1.1180 -2.5381 -0.3297
H 1.1677 1.3072 2.4682
C -1.0789 -0.5264 0.3004
H -2.6774 -1.3076 -1.8070
S 1.7094 1.2049 -1.1961

Harmonic vibrations (cm^-1): 22, 35, 48, 58, 120, 150, 166, 237, 269, 291, 312, 362, 440, 495, 503, 518, 566, 609, 668, 712, 726, 739, 763, 841, 861, 866, 876, 894, 915, 923, 1022, 1061, 1066, 1097, 1121, 1153, 1194, 1221, 1231, 1276, 1289, 1352, 1385, 1397, 1430, 1448, 1449, 1479, 1508, 1577, 1660, 1735, 3015, 3045, 3076, 3089, 3100, 3137, 3206, 3224, 3252, 3510, 3595
Zero-point energy: 113.5 kcal/mol
Entropy at 298.15 K (vibrations below 60 cm^-1 counted as 60): 476.6 J/(mol K)
Rotational constants (GHz): 1.663, 0.367, 0.327

## NCCSC(=O)CB(O)O, C4H10BNO3S

20
C4H10BNO3S
H -0.3018 -1.7753 1.7624
S -1.1235 0.8481 -0.1232
H -1.8651 -1.4849 1.0198
C 0.0148 1.8748 -1.0810
O -1.5962 -4.0899 0.4084
H -0.6118 2.6121 -1.5795
C -0.1605 -0.6207 0.0242
C 1.0508 2.5666 -0.2150
H 0.4851 1.2272 -1.8177
H 1.6613 1.8070 0.2821
H -0.1338 2.9945 1.3888
C -0.8248 -1.7195 0.8015
O 0.9441 -0.7369 -0.4733
O 0.3742 -3.4420 -0.7008
H 1.7082 3.1368 -0.8729
H 0.9458 -2.6707 -0.8161
N 0.4006 3.5040 0.6959
B -0.6630 -3.1454 0.1173
H -1.3977 -4.9246 -0.0222
H 1.0934 4.0387 1.2014

Harmonic vibrations (cm^-1): 31, 53, 66, 80, 128, 172, 231, 252, 273, 331, 359, 431, 450, 487, 525, 569, 613, 683, 752, 769, 814, 836, 870, 879, 936, 1028, 1035, 1057, 1111, 1121, 1145, 1160, 1224, 1268, 1314, 1348, 1380, 1424, 1440, 1442, 1463, 1517, 1659, 1701, 3015, 3032, 3070, 3082, 3116, 3142, 3501, 3588, 3718, 3852
Zero-point energy: 99.4 kcal/mol
Entropy at 298.15 K (vibrations below 60 cm^-1 counted as 60): 451.7 J/(mol K)
Rotational constants (GHz): 3.035, 0.477, 0.445